Computed deprotonation enthalpies (gas phase, 298.15 K, ±0.02 eV)

OCc1ccnc(S)c1

| ion formed | atom | deprotonation enthalpy (eV) |
| --- | --- | --- |
| OCc1ccnc([S-])c1 | S | 14.620 |
| [O-]Cc1ccnc(S)c1 | O | 15.650 |

Oc1ccnc(Br)c1

| ion formed | atom | deprotonation enthalpy (eV) |
| --- | --- | --- |
| [O-]c1ccnc(Br)c1 | O | 14.338 |

Oc1ccnc(C(F)(F)F)c1

| ion formed | atom | deprotonation enthalpy (eV) |
| --- | --- | --- |
| [O-]c1ccnc(C(F)(F)F)c1 | O | 14.274 |

Oc1ccnc(C2CC2)c1

| ion formed | atom | deprotonation enthalpy (eV) |
| --- | --- | --- |
| [O-]c1ccnc(C2CC2)c1 | O | 14.726 |

Oc1ccnc(F)c1

| ion formed | atom | deprotonation enthalpy (eV) |
| --- | --- | --- |
| [O-]c1ccnc(F)c1 | O | 14.463 |

Sc1cc(Cc2ccccc2)ccn1

| ion formed | atom | deprotonation enthalpy (eV) |
| --- | --- | --- |
| [S-]c1cc(Cc2ccccc2)ccn1 | S | 14.682 |

Sc1ccnc(Br)c1

| ion formed | atom | deprotonation enthalpy (eV) |
| --- | --- | --- |
| [S-]c1ccnc(Br)c1 | S | 14.096 |

Sc1ccnc(C2CC2)c1

| ion formed | atom | deprotonation enthalpy (eV) |
| --- | --- | --- |
| [S-]c1ccnc(C2CC2)c1 | S | 14.416 |